## Geometry and vibrations, calculated (gas phase, Å, at the energy minimum)

### Cl[C@@H]1CC[C@H]1[C@@H]1CO1, C6H9ClO

Frequencies (harmonic, cm-1): 81, 126, 156, 207, 290, 363, 420, 532, 621, 714, 792, 836, 889, 916, 939, 964, 977, 1035, 1079, 1096, 1119, 1141, 1169, 1176, 1217, 1229, 1252, 1263, 1274, 1288, 1319, 1394, 1446, 1488, 1508, 1538, 3074, 3080, 3082, 3114, 3119, 3129, 3140, 3153, 3211
Zero-point energy: 88.6 kcal/mol
Entropy at 298.15 K (vibrations below 60 cm^-1 counted as 60): 366.3 J/(mol K)
Rotational constants (GHz): 2.373, 1.418, 0.999

17
C6H9ClO
C 1.42 0.11 0.54
H 0.23 -1.64 -1.94
H 0.38 0.13 -1.98
H -1.01 1.22 0.06
C -1.57 -0.49 -1.18
H 2.35 -0.43 0.39
H -2.08 -1.43 -1.00
H 0.10 -1.57 0.55
H 0.42 1.36 2.05
Cl -2.18 -0.14 1.58
C 1.37 1.12 1.60
C 0.19 -0.59 0.07
O 1.50 1.50 0.22
H -2.14 0.12 -1.87
C -1.15 0.15 0.15
H 2.25 1.30 2.20
C -0.06 -0.71 -1.45

### C[S@@](=O)C[C@H](CN)S(C)(=O)=O, C5H13NO3S2

Frequencies (harmonic, cm-1): 47, 58, 116, 142, 149, 173, 192, 210, 237, 256, 290, 304, 318, 343, 351, 393, 418, 481, 526, 604, 674, 687, 718, 793, 862, 895, 934, 952, 969, 979, 991, 1020, 1061, 1099, 1152, 1162, 1162, 1252, 1263, 1308, 1335, 1352, 1356, 1364, 1374, 1428, 1446, 1453, 1459, 1470, 1480, 1505, 1668, 3028, 3047, 3052, 3059, 3063, 3106, 3119, 3153, 3160, 3170, 3184, 3485, 3584
Zero-point energy: 122.1 kcal/mol
Entropy at 298.15 K (vibrations below 60 cm^-1 counted as 60): 474.9 J/(mol K)
Rotational constants (GHz): 1.450, 0.544, 0.479

24
C5H13NO3S2
H 0.68 3.13 2.07
H 0.44 -2.82 -2.94
H -2.58 -0.17 1.62
H 0.11 2.92 0.40
H -0.88 -1.79 0.62
C 0.69 -2.08 -2.18
H -2.39 -0.21 0.00
H 0.61 -2.54 -1.19
C 0.17 0.38 -1.11
C 0.46 -0.17 0.27
H 1.69 -1.69 -2.35
H -0.58 1.17 -1.06
O -1.80 -1.29 -1.80
H 1.26 -0.92 0.22
H 1.08 0.79 -1.56
C 0.21 2.45 1.37
N -1.93 0.04 0.87
O 2.45 1.49 0.48
S -0.52 -0.77 -2.34
O 1.50 0.54 2.56
C -0.74 -0.78 1.01
S 1.31 1.08 1.25
H -0.75 2.10 1.73
H -0.47 -0.86 2.06